# Geometry (calculated, isolated molecules, Å, at the energy minimum)

## COC/C=C/OCOC(C)=O, C7H12O4

23
COC/C=C/OCOC(C)=O
H -2.1121 1.4208 -3.1039
C 0.3370 -1.4080 1.5171
H 0.9751 1.8923 1.7949
H -0.2744 -2.4833 -2.6394
H 1.3997 -1.2381 3.3655
C 1.0965 -0.6118 2.5285
C 0.0552 -1.6756 -1.9981
O 0.0014 -2.1529 -0.6935
H 1.0517 -1.3211 -2.2565
C 0.0479 1.4631 2.1882
O -0.8844 -0.6223 -2.1977
C 0.6711 -1.3931 0.2312
H -2.2202 1.5164 -1.3536
H -0.5531 1.1124 1.3459
H -0.5172 -1.9859 1.8453
H -0.5013 2.2279 2.7294
C -1.5447 1.6282 -2.2002
O 0.7253 0.9215 -1.8405
O 0.3199 0.4260 3.1045
H 1.4941 -0.8045 -0.1583
H -1.1421 2.6341 -2.2211
C -0.4249 0.6456 -2.0572
H 1.9997 -0.1917 2.0695

Rotational constants (GHz): 1.498, 0.669, 0.514

## COC/C=C/OCc1ccc(C)cc1, C12H16O2

30
COC/C=C/OCc1ccc(C)cc1
C 0.6152 -0.3884 1.6988
H -1.2216 1.5526 2.9392
C -0.6872 0.0588 1.4929
C 0.0380 -2.5832 0.8443
O -0.0722 2.4207 1.5619
H -1.3147 1.4713 -0.7024
H 1.3138 -4.3053 1.0141
C -1.2651 -2.1304 0.6475
C -1.0810 1.4656 1.8633
H 0.6651 -4.0425 -0.6006
H 0.7199 3.2655 -2.1766
H -2.0060 -2.8030 0.2348
H 2.2246 1.4422 -2.4308
C 1.3740 0.7571 -2.5159
H -2.6372 -0.4886 0.7870
H 1.3524 0.2916 2.1044
H 1.1973 0.2987 -1.5399
H 0.9792 3.3526 0.1292
C -0.1144 2.5531 -2.2020
O 0.2301 1.4297 -2.9955
H 1.9877 -2.0244 1.5401
C -0.5060 2.1807 -0.8083
C 0.9708 -1.6919 1.3751
H -0.3738 -4.6858 0.6642
H -0.9448 3.0210 -2.7289
C -1.6223 -0.8241 0.9629
C 0.1523 2.6643 0.2472
H -2.0182 1.7407 1.3719
H 1.6111 -0.0162 -3.2410
C 0.4325 -3.9824 0.4632

Rotational constants (GHz): 0.883, 0.466, 0.359

## COC/C=C\OCc1cccs1, C9H12O2S

24
COC/C=C\OCc1cccs1
H -0.1197 -3.6409 -0.9851
C 0.0992 2.3408 1.9493
H 0.0964 -0.8625 1.3806
C -0.7561 -1.5465 1.4068
C -0.1263 -2.6322 -0.5751
H -2.0460 2.5750 1.9557
S 1.2930 1.9348 0.7964
H -2.0133 1.9445 -0.6040
C -1.1521 2.3418 1.3985
H -0.8986 -2.0522 -1.0873
C 1.4052 -0.8096 -1.3558
C 0.1270 1.7587 -0.4531
H -0.1803 1.7147 -2.5540
O -0.4557 -2.7841 0.7968
H -1.0165 -1.7573 2.4402
H 1.5224 1.6134 -2.0750
H 2.3883 -0.3529 -1.4303
H -1.6028 -1.0612 0.9108
C 1.2096 -1.9836 -0.7590
C -1.1335 2.0073 0.0193
C 0.5065 1.2975 -1.8221
H 0.3791 2.5611 2.9652
O 0.3979 -0.1180 -1.9641
H 2.0763 -2.4886 -0.3548

Rotational constants (GHz): 1.172, 0.605, 0.495

## COCCO/C=C/C(=O)OC, C7H12O4

23
COCCO/C=C/C(=O)OC
H 1.0582 3.1216 -4.0350
C -0.5854 -0.9406 1.0852
H -0.3939 1.2239 -0.6199
H 0.0875 1.1393 -3.0592
O -1.5159 -2.9839 1.9046
H 2.1793 4.0546 -3.0190
H -2.7063 -2.3632 4.1350
H 1.7111 0.5138 -2.7184
O -0.0296 -0.7161 -1.2396
H -0.2808 0.0427 1.4030
C -1.1306 -1.8545 2.0947
H -1.0842 -2.9950 4.4519
C 1.8444 3.0550 -3.2775
H 2.6835 2.4877 -3.6905
H -0.8189 -2.3805 -0.4335
C -0.4954 -1.3815 -0.1775
O 1.3608 2.4557 -2.0970
O -1.1525 -1.2652 3.3061
H 1.2362 0.6078 -0.2778
C -1.6766 -2.0896 4.3499
C 0.9055 1.1466 -2.3305
H -1.6196 -1.4900 5.2509
C 0.4230 0.6113 -1.0057

Rotational constants (GHz): 3.831, 0.313, 0.292

## COCCO/C=C/C1CCC1, C9H16O2

27
COCCO/C=C/C1CCC1
H 0.1064 -0.0600 0.9428
C 2.3901 -3.1892 -3.5391
H 0.2022 -1.8262 -3.2625
H 0.0190 3.2617 2.5533
C 1.0735 -1.4593 -2.7091
H -1.1863 1.7069 4.7507
H 0.5480 1.6136 2.9478
H -1.5306 -0.0754 3.0265
C -1.1951 1.5734 1.6372
H 1.5504 -3.6164 -4.0953
H 1.4948 -0.4581 -0.8557
C -1.4549 1.9908 3.7364
C -0.3159 2.2410 2.7256
H 0.1107 -1.5665 -0.7921
C -0.7592 0.9274 -0.7073
H -2.1409 2.8358 3.7727
O 1.9426 -2.5171 -2.3850
H 2.9405 -2.5136 -4.2006
H -1.8288 2.3300 1.1691
H -3.0517 0.7676 2.6697
H 1.5806 -0.7136 -3.3313
O -0.2379 0.2331 -1.7492
C 0.6306 -0.8313 -1.4110
C -1.9773 0.8906 2.7885
H -1.4104 1.7138 -1.0647
C -0.5493 0.7300 0.5975
H 3.0491 -3.9889 -3.2149

Rotational constants (GHz): 3.498, 0.311, 0.300

## COCCO/C=C\C1CCC1, C9H16O2

27
COCCO/C=C\C1CCC1
H -2.2230 -4.0812 1.4961
O 0.3321 0.1162 1.3807
H 2.1231 -0.6169 0.6351
C -1.1899 -4.3514 1.7337
H 1.2589 -1.3729 2.4860
H -1.4062 3.6776 -1.9703
H -0.6918 -4.6756 0.8151
H 2.1641 0.7996 -1.2975
C 0.2587 -1.0435 2.1932
C -0.4423 3.3551 -2.3612
H -1.1875 -5.1674 2.4500
H 0.5426 4.0218 -0.4210
C 0.6267 3.3212 -1.2487
H -0.2902 -0.7638 3.0886
C 0.2408 1.8421 -0.9843
O -0.5082 -3.2689 2.3245
H 0.0673 -2.4042 0.5361
H 0.4045 1.4934 -3.1333
H -0.5626 1.7988 -0.2498
C -0.4622 -2.1567 1.4646
C 1.3137 0.0777 0.4346
C 1.3081 0.8711 -0.6372
H -1.2632 1.2433 -2.5777
H 1.6312 3.3813 -1.6691
H -0.2208 3.9137 -3.2674
C -0.3520 1.8156 -2.4168
H -1.4721 -1.8260 1.1961

Rotational constants (GHz): 2.761, 0.361, 0.340